Bonds broken and formed (computed, gas phase, 298.15 K, bond dissociation enthalpies in kJ/mol, machine-learned potential, ±1.8 kJ/mol)

COOC(C)=O + methane (C) -> ethane (CC) + peracetic acid (CC(=O)OO): ΔH -33.1 kJ/mol
  broken: C-O in COOC(C)=O 309.3, C-H in methane (C) 438.0
  formed: C-C in ethane (CC) 376.5, O-H in peracetic acid (CC(=O)OO) 403.9